Calculated isomers of C9H13NO (gas phase, 298.15 K, ±0.9 kJ/mol)

isomer: ΔH relative to the lowest isomer listed (kJ/mol)
C=C[C@@H](CC#N)C[C@@H](O)C=C: 0
C=C[C@@H](CC#N)C[C@H](O)C=C: 3